**Bond dissociation enthalpies of CC(C)C1CCCC(c2ccccc2)C1, calculated (isolated molecules, 298.15 K, ±0.6 kcal/mol)**

bond: radicals formed, bond dissociation enthalpy (kcal/mol)
- C-C: [CH3] + C[CH]C1CCCC(c2ccccc2)C1, 86.9
- C-C: C[CH]C + [CH]1CCCC(c2ccccc2)C1, 85.5
- C-C: CC(C)C1C[CH]CCC1 + [c]1ccccc1, 101.9
- C-H: [CH2]C(C)C1CCCC(c2ccccc2)C1 + [H], 101.2
- C-H: C[C](C)C1CCCC(c2ccccc2)C1 + [H], 96.3
- C-H: CC(C)[C]1CCCC(c2ccccc2)C1 + [H], 96.8
- C-H: CC(C)C1[CH]CCC(c2ccccc2)C1 + [H], 98.7
- C-H: CC(C)C1C[CH]CC(c2ccccc2)C1 + [H], 99.0
- C-H: CC(C)C1CC[CH]C(c2ccccc2)C1 + [H], 98.9
- C-H: CC(C)C1CCC[C](c2ccccc2)C1 + [H], 88.2
- C-H: CC(C)C1CCCC(c2[c]cccc2)C1 + [H], 111.8
- C-H: CC(C)C1CCCC(c2c[c]ccc2)C1 + [H], 112.3
- C-H: CC(C)C1CCCC(c2cc[c]cc2)C1 + [H], 112.8
- C-H: CC(C)C1[CH]C(c2ccccc2)CCC1 + [H], 98.5